Distorted molecules: calculated positions (nm), relaxed positions (nm), forces (kJ/mol/nm, ±9) and work on the way back, half of force times distance (kJ/mol); atoms in the order of the SMILES, hydrogens last

**F[SiH2]OC[SiH3]**

atom x y z x0 y0 z0 Fx Fy Fz work
F1 -0.0288 0.2455 -0.1703 -0.0263 0.2463 -0.1730 190 -45 137 0.0
Si2 0.0340 0.2114 -0.0276 0.0306 0.2136 -0.0284 -1273 895 -253 3.2
O3 0.0643 0.0569 -0.0126 0.0568 0.0546 -0.0124 -1359 -2534 47 8.0
C4 -0.0528 -0.0408 -0.0118 -0.0506 -0.0407 -0.0100 3652 -9 3476 7.1
Si5 0.0163 -0.2105 0.0495 0.0188 -0.2069 0.0447 712 1196 -790 4.9
H6 0.1580 0.2763 -0.0102 0.1598 0.2803 -0.0131 968 616 -13 2.1
H7 -0.0678 0.2567 0.0683 -0.0719 0.2587 0.0669 -42 -11 52 0.0
H8 -0.1262 -0.0100 0.0586 -0.1293 -0.0075 0.0586 -590 629 616 1.7
H9 -0.0944 -0.0463 -0.1023 -0.0955 -0.0485 -0.1094 -1377 -123 -3556 13.5
H10 0.1209 -0.2503 -0.0504 0.1240 -0.2496 -0.0492 -311 -64 397 -0.3
H11 -0.0963 -0.3002 0.0489 -0.0910 -0.3057 0.0449 -437 -542 60 0.2
H12 0.0756 -0.1972 0.1848 0.0747 -0.1946 0.1804 -133 -8 -174 0.4

Sum of the work: 41.1 kJ/mol. Energy above the relaxed shape: 39.9 kJ/mol

**C#CC[C@H](O)[C@@H](O)C#C**

atom x y z x0 y0 z0 Fx Fy Fz work
C1 0.0508 -0.2883 0.1487 0.0517 -0.2892 0.1489 1448 -2004 334 1.6
C2 -0.0176 -0.1941 0.1369 -0.0186 -0.1924 0.1341 -2667 3598 -710 5.4
C3 -0.1021 -0.0733 0.1166 -0.1002 -0.0731 0.1141 1113 -268 -232 1.3
C4 -0.0175 0.0407 0.0533 -0.0199 0.0402 0.0518 -2019 -638 -1370 3.6
O5 -0.1058 0.1539 0.0466 -0.1064 0.1525 0.0469 -77 -871 376 0.7
C6 0.0244 0.0055 -0.0933 0.0269 0.0061 -0.0901 2354 -10 1099 4.7
O7 -0.0830 -0.0240 -0.1734 -0.0832 -0.0212 -0.1741 -2298 2250 -188 3.4
C8 0.1131 0.1186 -0.1430 0.1081 0.1177 -0.1412 -3518 -4483 1659 12.3
C9 0.1719 0.2124 -0.1787 0.1701 0.2142 -0.1781 2962 4448 -1693 0.8
H10 0.1077 -0.3728 0.1645 0.1122 -0.3753 0.1626 752 -1040 140 2.9
H11 -0.1377 -0.0415 0.2144 -0.1396 -0.0383 0.2096 -185 159 -146 0.8
H12 -0.1851 -0.0965 0.0494 -0.1848 -0.0960 0.0494 50 51 240 0.0
H13 0.0676 0.0583 0.1124 0.0679 0.0612 0.1136 1116 409 720 1.2
H14 -0.0559 0.2292 0.0178 -0.0544 0.2281 0.0179 455 528 -208 0.0
H15 0.0897 -0.0854 -0.0908 0.0870 -0.0848 -0.0873 -584 576 52 1.1
H16 -0.1475 0.0560 -0.1624 -0.1435 0.0534 -0.1648 1543 -2071 -325 6.2
H17 0.2305 0.2969 -0.2130 0.2265 0.2970 -0.2135 -443 -633 250 0.8

Sum of the work: 46.8 kJ/mol. Energy above the relaxed shape: 47.3 kJ/mol

**C=C[C@H](CCO)OC/C=C/C(C)C**

atom x y z x0 y0 z0 Fx Fy Fz work
C1 -0.1757 0.1719 0.3601 -0.1757 0.1719 0.3601 -3 -3 31 0.0
C2 -0.1783 0.1520 0.2285 -0.1783 0.1520 0.2285 -6 -4 -46 0.0
C3 -0.0653 0.1866 0.1364 -0.0653 0.1866 0.1364 27 -2 3 0.0
C4 -0.1060 0.2908 0.0335 -0.1060 0.2908 0.0335 -9 24 23 0.0
C5 0.0062 0.3276 -0.0626 0.0062 0.3276 -0.0626 5 -9 15 0.0
O6 0.0320 0.2274 -0.1589 0.0320 0.2274 -0.1589 3 -38 16 0.0
O7 -0.0217 0.0713 0.0640 -0.0217 0.0713 0.0640 -5 -5 20 0.0
C8 0.0464 -0.0228 0.1446 0.0464 -0.0228 0.1446 -16 34 -5 0.0
C9 0.0879 -0.1402 0.0623 0.0879 -0.1402 0.0623 -1 -20 -48 0.0
C10 0.0551 -0.1605 -0.0652 0.0551 -0.1605 -0.0652 16 -2 20 0.0
C11 0.0986 -0.2789 -0.1462 0.0986 -0.2789 -0.1462 -61 -41 -2 0.0
C12 -0.0228 -0.3581 -0.1944 -0.0228 -0.3581 -0.1944 28 -25 4 0.0
C13 0.1833 -0.2339 -0.2650 0.1833 -0.2339 -0.2650 -2765 -1638 -1083 0.0
H14 -0.0884 0.2138 0.4086 -0.0884 0.2138 0.4086 1 2 -4 0.0
H15 -0.2603 0.1476 0.4227 -0.2603 0.1476 0.4227 0 4 1 0.0
H16 -0.2660 0.1092 0.1809 -0.2660 0.1092 0.1809 9 3 9 0.0
H17 0.0190 0.2250 0.1954 0.0190 0.2250 0.1954 -12 -5 -4 0.0
H18 -0.1381 0.3801 0.0877 -0.1381 0.3801 0.0877 8 -21 -13 0.0
H19 -0.1915 0.2540 -0.0234 -0.1915 0.2540 -0.0234 -8 -1 -10 0.0
H20 -0.0210 0.4171 -0.1183 -0.0210 0.4171 -0.1183 -6 9 -8 0.0
H21 0.0969 0.3508 -0.0054 0.0969 0.3508 -0.0054 1 5 0 0.0
H22 0.0387 0.1447 -0.1097 0.0387 0.1447 -0.1097 1 33 -18 0.0
H23 0.1347 0.0245 0.1895 0.1347 0.0245 0.1895 -3 -5 -2 0.0
H24 -0.0179 -0.0553 0.2271 -0.0179 -0.0553 0.2271 2 -1 3 0.0
H25 0.1496 -0.2130 0.1141 0.1496 -0.2130 0.1141 5 -5 9 0.0
H26 -0.0075 -0.0879 -0.1162 -0.0075 -0.0879 -0.1162 2 -1 3 0.0
H27 0.1595 -0.3436 -0.0823 0.1595 -0.3436 -0.0823 -7 10 -9 0.0
H28 -0.0864 -0.2954 -0.2570 -0.0864 -0.2954 -0.2570 -9 6 -7 0.0
H29 0.0085 -0.4441 -0.2538 0.0085 -0.4441 -0.2538 -12 16 7 0.0
H30 -0.0824 -0.3939 -0.1107 -0.0824 -0.3939 -0.1107 -14 -3 14 0.0
H31 0.2651 -0.1846 -0.2346 0.2722 -0.1802 -0.2319 2927 1763 1108 15.8
H32 0.2147 -0.3195 -0.3247 0.2147 -0.3195 -0.3247 -58 -22 -22 0.0
H33 0.1258 -0.1671 -0.3295 0.1258 -0.1671 -0.3295 -40 -58 -4 0.0

Sum of the work: 15.8 kJ/mol. Energy above the relaxed shape: 14.4 kJ/mol